Computed electron affinities of radicals (isolated molecules, 298.15 K, ±2 kJ/mol)

radical: anion | electron affinity (kJ/mol)
C=CC[CH]C(=O)ON=CC(C)C: C=CC[CH-]C(=O)ON=CC(C)C | 182
C=C[CH]C(=O)ON=Cc1ccc(N)cc1: C=C[CH-]C(=O)ON=Cc1ccc(N)cc1 | 182
C=CC[CH]C(=O)ON=C: C=CC[CH-]C(=O)ON=C | 189
C=NOC(=O)[CH]C#CC: C=NOC(=O)[CH-]C#CC | 193
C=C(C)[CH]C(=O)ON=CS: C=C(C)[CH-]C(=O)ON=CS | 203
C=CC[CH]C(=O)ON=CCF: C=CC[CH-]C(=O)ON=CCF | 208
[CH2]C(=O)CC(=O)ON=C: C=NOC(=O)CC([CH2-])=O | 209
C=CC[CH]C(=O)ON=CC(N)=O: C=CC[CH-]C(=O)ON=CC(N)=O | 230
C=CCC(=O)ON=Cc1ccc([NH])cc1: C=CCC(=O)ON=Cc1ccc([NH-])cc1 | 240
C=NOC(=O)[CH]C(=O)OC: C=NOC(=O)[CH-]C(=O)OC | 279
C=NOC(=O)[CH]C(C)=O: C=NOC(=O)[CH-]C(C)=O | 284
C=NOC(=O)[CH]C#N: C=NOC(=O)[CH-]C#N | 287
C=C(C)CC(=O)ON=C[S]: C=C(C)CC(=O)ON=C[S-] | 315
C=NOC(=O)[CH]C(=O)O: C=NOC(=O)[CH-]C(=O)O | 315
C=CC=NOC(=O)[CH]C(=O)O: C=CC=NOC(=O)[CH-]C(=O)O | 316
C=CCCC(=O)ON=CC([NH])=O: C=CCCC(=O)ON=CC([NH-])=O | 344
C=NOC(=O)CC([O])=O: C=NOC(=O)CC(=O)[O-] | 374
C=CC=NOC(=O)CC([O])=O: C=CC=NOC(=O)CC(=O)[O-] | 384